**Conformers, computed (gas phase, atoms numbered as in the SMILES, hydrogens last, machine-learned potential, ±0.4 kJ/mol)**

CO[C@H]1C(=O)NC(=O)[C@H]1OC(C)=O

conformer,shape,relative energy (kJ/mol)
1,C1-O2-C3-C4 81°; C7-C9-O10-C11 -175°; C9-O10-C11-C12 -177°,0.00
2,C1-O2-C3-C4 78°; C7-C9-O10-C11 53°; C9-O10-C11-C12 177°,4.51
3,C1-O2-C3-C4 120°; C7-C9-O10-C11 -167°; C9-O10-C11-C12 -174°,5.92
4,C1-O2-C3-C4 77°; C7-C9-O10-C11 -99°; C9-O10-C11-C12 174°,6.78
5,C1-O2-C3-C4 -48°; C7-C9-O10-C11 -167°; C9-O10-C11-C12 -176°,7.10

CO[C@H]1C(=O)NC(=O)[C@@H]1OC(C)=O

conformer,shape,relative energy (kJ/mol)
1,C1-O2-C3-C4 81°; C7-C9-O10-C11 -54°; C9-O10-C11-C12 176°,0.00
2,C1-O2-C3-C4 169°; C7-C9-O10-C11 -53°; C9-O10-C11-C12 176°,6.41
3,C1-O2-C3-C4 -50°; C7-C9-O10-C11 -53°; C9-O10-C11-C12 176°,9.52
4,C1-O2-C3-C4 -59°; C7-C9-O10-C11 110°; C9-O10-C11-C12 -178°,10.92
5,C1-O2-C3-C4 80°; C7-C9-O10-C11 168°; C9-O10-C11-C12 -178°,11.29

CO[C@H]1C(=O)NC(=O)[C@@H]1OC(F)(F)F

conformer,shape,relative energy (kJ/mol)
1,C1-O2-C3-C4 83°; C7-C9-O10-C11 164°; C9-O10-C11-F12 -54°,0.00
2,C1-O2-C3-C4 162°; C7-C9-O10-C11 105°; C9-O10-C11-F12 64°,5.69
3,C1-O2-C3-C4 83°; C7-C9-O10-C11 -76°; C9-O10-C11-F12 -83°,6.02

CO[C@H]1C(=O)NC(=O)[C@@H]1[Si](C)(C)C

conformer,shape,relative energy (kJ/mol)
1,C1-O2-C3-C4 75°; C7-C9-Si10-C11 -175°,0.00
2,C1-O2-C3-C4 165°; C7-C9-Si10-C11 -57°,7.81
3,C1-O2-C3-C4 -53°; C7-C9-Si10-C11 64°,8.01

CO[C@H]1C(=O)NC(=O)[C@@H]1c1ccc(C)cc1

conformer,shape,relative energy (kJ/mol)
1,C1-O2-C3-C4 80°; C7-C9-C10-C11 -30°,0.00
2,C1-O2-C3-C4 167°; C7-C9-C10-C11 -61°,6.46
3,C1-O2-C3-C4 -52°; C7-C9-C10-C11 -20°,9.40

CO[C@H]1C(=O)NC(=O)[C@@H]1c1ccc(F)cc1

conformer,shape,relative energy (kJ/mol)
1,C1-O2-C3-C4 80°; C7-C9-C10-C11 -26°,0.00
2,C1-O2-C3-C4 168°; C7-C9-C10-C11 -61°,7.82
3,C1-O2-C3-C4 -51°; C7-C9-C10-C11 -9°,9.80